Conformers, calculated (gas phase, atoms numbered as in the SMILES, hydrogens last, machine-learned potential, ±0.004 eV)

CP(C)C(Cl)Cl

| conformer | shape | energy above the lowest (eV) |
| --- | --- | --- |
| 1 | C1-P2-C4-Cl5 52° | 0.000 |
| 2 | C1-P2-C4-Cl5 -69° | 0.018 |

CCO[C@@H](O[C@]1(C(=O)OC)[C@@H](SC)CN[C@@H]1S(N)(=O)=O)C(F)F

| conformer | shape | energy above the lowest (eV) |
| --- | --- | --- |
| 1 | C1-C2-O3-C4 -60°; C2-O3-C4-O5 167°; O3-C4-O5-C6 -108°; C4-O5-C6-C7 45°; O5-C6-C7-O8 -41°; hydrogen bond N15-H···O20 2.21 Å; hydrogen bond N18-H···O3 2.24 Å | 0.000 |
| 2 | C1-C2-O3-C4 -178°; C2-O3-C4-O5 145°; O3-C4-O5-C6 -80°; C4-O5-C6-C7 165°; O5-C6-C7-O8 -19° | 0.018 |
| 3 | C1-C2-O3-C4 -170°; C2-O3-C4-O5 145°; O3-C4-O5-C6 -115°; C4-O5-C6-C7 68°; O5-C6-C7-O8 152° | 0.043 |
| 4 | C1-C2-O3-C4 -112°; C2-O3-C4-O5 -53°; O3-C4-O5-C6 -102°; C4-O5-C6-C7 -58°; O5-C6-C7-O8 -22°; hydrogen bond N18-H···O3 1.92 Å | 0.125 |
| 5 | C1-C2-O3-C4 -158°; C2-O3-C4-O5 166°; O3-C4-O5-C6 -80°; C4-O5-C6-C7 165°; O5-C6-C7-O8 -32° | 0.169 |

CCO[C@@H](O[C@]1(C(=O)OC)[C@@H](SC)CN[C@H]1S(N)(=O)=O)C(F)F

| conformer | shape | energy above the lowest (eV) |
| --- | --- | --- |
| 1 | C1-C2-O3-C4 168°; C2-O3-C4-O5 141°; O3-C4-O5-C6 -51°; C4-O5-C6-C7 -42°; O5-C6-C7-O8 -3°; hydrogen bond N15-H···O20 2.14 Å; hydrogen bond N18-H···O3 2.21 Å | 0.000 |
| 2 | C1-C2-O3-C4 -169°; C2-O3-C4-O5 148°; O3-C4-O5-C6 -69°; C4-O5-C6-C7 -156°; O5-C6-C7-O8 -154° | 0.101 |
| 3 | C1-C2-O3-C4 -164°; C2-O3-C4-O5 155°; O3-C4-O5-C6 -93°; C4-O5-C6-C7 -70°; O5-C6-C7-O8 -175° | 0.105 |
| 4 | C1-C2-O3-C4 -169°; C2-O3-C4-O5 141°; O3-C4-O5-C6 -121°; C4-O5-C6-C7 64°; O5-C6-C7-O8 180°; hydrogen bond N18-H···O8 2.09 Å | 0.108 |
| 5 | C1-C2-O3-C4 175°; C2-O3-C4-O5 -63°; O3-C4-O5-C6 -78°; C4-O5-C6-C7 -61°; O5-C6-C7-O8 176°; hydrogen bond N15-H···O20 2.14 Å | 0.221 |

CN(CC1CC1)C(=O)C[N+](=O)[O-]

| conformer | shape | energy above the lowest (eV) |
| --- | --- | --- |
| 1 | C1-N2-C3-C4 68°; N2-C3-C4-C5 144°; C1-N2-C7-O8 -173°; N2-C7-C9-N10 -64°; C7-C9-N10-O11 -32° | 0.000 |
| 2 | C1-N2-C3-C4 69°; N2-C3-C4-C5 147°; C1-N2-C7-O8 -171°; N2-C7-C9-N10 -178°; C7-C9-N10-O11 -92° | 0.046 |
| 3 | C1-N2-C3-C4 -78°; N2-C3-C4-C5 85°; C1-N2-C7-O8 169°; N2-C7-C9-N10 179°; C7-C9-N10-O11 92° | 0.059 |
| 4 | C1-N2-C3-C4 -75°; N2-C3-C4-C5 157°; C1-N2-C7-O8 -4°; N2-C7-C9-N10 -176°; C7-C9-N10-O11 87° | 0.060 |

Fc1ccc2c(c1)N(C[C@@H]1C[C@@H]3CCCC[C@@H]31)[C@H](Cl)C2

| conformer | shape | energy above the lowest (eV) |
| --- | --- | --- |
| 1 | C6-N8-C9-C10 85°; N8-C9-C10-C11 172° | 0.000 |
| 2 | C6-N8-C9-C10 123°; N8-C9-C10-C11 34° | 0.068 |
| 3 | C6-N8-C9-C10 66°; N8-C9-C10-C11 -173° | 0.126 |
| 4 | C6-N8-C9-C10 -89°; N8-C9-C10-C11 -70° | 0.174 |

Fc1ccc2c(c1)N(C[C@@H]1C[C@@H]3CCCC[C@H]31)[C@H](Cl)C2

| conformer | shape | energy above the lowest (eV) |
| --- | --- | --- |
| 1 | C6-N8-C9-C10 164°; N8-C9-C10-C11 -174°; C11 on C12 equatorial; C10 on C17 equatorial | 0.000 |
| 2 | C6-N8-C9-C10 98°; N8-C9-C10-C11 54°; C11 on C12 equatorial; C10 on C17 equatorial | 0.015 |
| 3 | C6-N8-C9-C10 171°; N8-C9-C10-C11 -63°; C11 on C12 equatorial; C10 on C17 equatorial | 0.020 |
| 4 | C6-N8-C9-C10 91°; N8-C9-C10-C11 170°; C11 on C12 equatorial; C10 on C17 equatorial | 0.044 |
| 5 | C6-N8-C9-C10 70°; N8-C9-C10-C11 -170°; C11 on C12 equatorial; C10 on C17 equatorial | 0.178 |